Reaction enthalpies from bond strengths, computed (gas phase, 298.15 K, bond dissociation enthalpies in kJ/mol, ±1.9 kJ/mol):

C=CC(=C)COC + O → COO + C=CC(=C)C
Broken: O-C in C=CC(=C)COC 306.6, O-H in O 496.4
Formed: O-O in COO 184.3, C-H in C=CC(=C)C 380.0
ΔH = 803.0 - 564.3 = 238.7 kJ/mol